Computed conformers (gas phase, atoms numbered as in the SMILES, hydrogens last, ±0.1 kcal/mol):

CN(C)[C@@H]1CN(C#N)CCO1:

conformer	shape	ΔE (kcal/mol)
1	C1-N2-C4-C5 67°	0.00
2	C1-N2-C4-C5 -171°	1.97
3	C1-N2-C4-C5 180°	2.24
4	C1-N2-C4-C5 -73°	2.99

CN(C)[C@@H]1CN(F)CCO1:

conformer	shape	ΔE (kcal/mol)
1	C1-N2-C4-C5 -168°; N2 on C4 equatorial; F7 on N6 equatorial	0.00
2	C1-N2-C4-C5 -57°; N2 on C4 equatorial; F7 on N6 equatorial	2.68
3	C1-N2-C4-C5 55°; N2 on C4 equatorial; F7 on N6 equatorial	2.75
4	C1-N2-C4-C5 63°	7.32
5	C1-N2-C4-C5 -172°	7.43

CN(C)[C@@H]1CN(N(C)C)CCO1:

conformer	shape	ΔE (kcal/mol)
1	C1-N2-C4-C5 65°; C5-N6-N7-C8 82°; N2 on C4 equatorial; N7 on N6 equatorial	0.00
2	C1-N2-C4-C5 65°; C5-N6-N7-C8 -82°; N2 on C4 equatorial; N7 on N6 equatorial	0.20
3	C1-N2-C4-C5 -169°; C5-N6-N7-C8 42°; N2 on C4 axial; N7 on N6 equatorial	2.23
4	C1-N2-C4-C5 -179°; C5-N6-N7-C8 -82°; N2 on C4 equatorial; N7 on N6 equatorial	2.29
5	C1-N2-C4-C5 -59°; C5-N6-N7-C8 82°; N2 on C4 equatorial; N7 on N6 equatorial	2.34

CN(C)[C@@H]1CN(N)CCO1:

conformer	shape	ΔE (kcal/mol)
1	C1-N2-C4-C5 -168°; C5-N6-N7-H20 76°; N2 on C4 equatorial; N7 on N6 equatorial	0.00
2	C1-N2-C4-C5 64°; C5-N6-N7-H20 -82°; N2 on C4 equatorial; N7 on N6 equatorial	0.20
3	C1-N2-C4-C5 65°; C5-N6-N7-H20 67°; N2 on C4 equatorial; N7 on N6 equatorial	2.42
4	C1-N2-C4-C5 -180°; C5-N6-N7-H20 77°; N2 on C4 equatorial; N7 on N6 equatorial	2.46
5	C1-N2-C4-C5 -73°; C5-N6-N7-H20 163°; N2 on C4 equatorial; N7 on N6 equatorial	3.02

CN(C)[C@@H]1CN(S)CCO1:

conformer	shape	ΔE (kcal/mol)
1	C1-N2-C4-C5 66°; C5-N6-S7-H20 -64°; N2 on C4 equatorial; S7 on N6 equatorial	0.00
2	C1-N2-C4-C5 -180°; C5-N6-S7-H20 -64°; N2 on C4 equatorial; S7 on N6 equatorial	2.22
3	C1-N2-C4-C5 -170°; C5-N6-S7-H20 67°; N2 on C4 equatorial; S7 on N6 axial	2.42
4	C1-N2-C4-C5 -170°; C5-N6-S7-H20 -117°; N2 on C4 equatorial; S7 on N6 axial	3.71
5	C1-N2-C4-C5 -58°; C5-N6-S7-H20 67°; N2 on C4 equatorial; S7 on N6 axial	4.58

CN(C)N1CCO[C@@H](C(=O)O)C1:

conformer	shape	ΔE (kcal/mol)
1	C1-N2-N4-C5 -83°; O7-C8-C9-O10 176°; C8-C9-O11-H24 1°; N2 on N4 equatorial; C9 on C8 equatorial; hydrogen bond O11-H···O7 1.89 Å	0.00
2	C1-N2-N4-C5 83°; O7-C8-C9-O10 177°; C8-C9-O11-H24 1°; N2 on N4 equatorial; C9 on C8 equatorial; hydrogen bond O11-H···O7 1.90 Å	0.46
3	C1-N2-N4-C5 153°; O7-C8-C9-O10 151°; C8-C9-O11-H24 -178°; N2 on N4 equatorial; C9 on C8 equatorial	2.37
4	C1-N2-N4-C5 152°; O7-C8-C9-O10 8°; C8-C9-O11-H24 -179°; N2 on N4 equatorial; C9 on C8 equatorial	2.59
5	C1-N2-N4-C5 83°; O7-C8-C9-O10 11°; C8-C9-O11-H24 -179°; N2 on N4 equatorial; C9 on C8 equatorial	2.66